**Isomers of C8H6ClNO2S (computed, isolated molecules, 298.15 K, machine-learned potential, ±2 kJ/mol)**

isomer: ΔH relative to the lowest isomer listed (kJ/mol)
- C#Cc1cccc(Cl)c1S(N)(=O)=O: 0.0
- CS(=O)(=O)c1cc(C#CCl)ccn1: 37.0
- O=[N+]([O-])c1ccc(CC(=S)Cl)cc1: 87.2
- O=[N+]([O-])c1ccc(C(=S)CCl)cc1: 94.8
- O=[N+]([O-])CC(=S)c1ccc(Cl)cc1: 94.8